## Conformers (computed, isolated molecules, atoms numbered as in the SMILES, hydrogens last, ±0.4 kJ/mol)

### COC(=O)[C@@H]1C[C@@H]2CCCC[C@@H]2[C@@H](Br)[C@H]1C=O

{"conformer": "1", "shape": "C1-O2-C3-O4 0°; O2-C3-C5-C6 -66°; C13-C15-C16-O17 -62°; C3 on C5 equatorial; C8 on C7 equatorial; C11 on C12 axial; Br14 on C13 axial; C16 on C15 equatorial; C6 on C7 axial; C13 on C12 equatorial", "relative_energy_kj_per_mol": 0.00}
{"conformer": "2", "shape": "C1-O2-C3-O4 -4°; O2-C3-C5-C6 91°; C13-C15-C16-O17 138°; C3 on C5 equatorial; C8 on C7 equatorial; C11 on C12 axial; Br14 on C13 axial; C16 on C15 equatorial; C6 on C7 axial; C13 on C12 equatorial", "relative_energy_kj_per_mol": 0.00}
{"conformer": "3", "shape": "C1-O2-C3-O4 -1°; O2-C3-C5-C6 116°; C13-C15-C16-O17 -70°; C3 on C5 equatorial; C8 on C7 equatorial; C11 on C12 axial; Br14 on C13 axial; C16 on C15 equatorial; C6 on C7 axial; C13 on C12 equatorial", "relative_energy_kj_per_mol": 3.91}
{"conformer": "4", "shape": "C1-O2-C3-O4 0°; O2-C3-C5-C6 -70°; C13-C15-C16-O17 141°", "relative_energy_kj_per_mol": 21.92}
{"conformer": "5", "shape": "C1-O2-C3-O4 0°; O2-C3-C5-C6 -71°; C13-C15-C16-O17 -63°", "relative_energy_kj_per_mol": 23.59}

### COC(=O)[C@@H]1C[C@@H]2CCCC[C@@H]2[C@H](Br)[C@H]1C=O

{"conformer": "1", "shape": "C1-O2-C3-O4 1°; O2-C3-C5-C6 -59°; C13-C15-C16-O17 74°; C3 on C5 equatorial; C8 on C7 equatorial; C11 on C12 axial; Br14 on C13 equatorial; C16 on C15 equatorial; C6 on C7 axial; C13 on C12 equatorial", "relative_energy_kj_per_mol": 0.00}
{"conformer": "2", "shape": "C1-O2-C3-O4 1°; O2-C3-C5-C6 -77°; C13-C15-C16-O17 98°; C3 on C5 equatorial; C8 on C7 equatorial; C11 on C12 axial; Br14 on C13 equatorial; C16 on C15 equatorial; C6 on C7 axial; C13 on C12 equatorial", "relative_energy_kj_per_mol": 0.21}
{"conformer": "3", "shape": "C1-O2-C3-O4 -2°; O2-C3-C5-C6 113°; C13-C15-C16-O17 84°; C3 on C5 equatorial; C8 on C7 equatorial; C11 on C12 axial; Br14 on C13 equatorial; C16 on C15 equatorial; C6 on C7 axial; C13 on C12 equatorial", "relative_energy_kj_per_mol": 5.47}
{"conformer": "4", "shape": "C1-O2-C3-O4 5°; O2-C3-C5-C6 -137°; C13-C15-C16-O17 -145°; C3 on C5 equatorial; C8 on C7 equatorial; C11 on C12 axial; Br14 on C13 equatorial; C16 on C15 equatorial; C6 on C7 axial; C13 on C12 equatorial", "relative_energy_kj_per_mol": 5.99}